Conformers (calculated, gas phase, atoms numbered as in the SMILES, hydrogens last, machine-learned potential, ±0.1 kcal/mol)

CO[C@@H]1[C@H]2CNCC[C@]2(NN)CN1CCCc1nnon1

conformer: shape | relative energy (kcal/mol)
1: C1-O2-C3-C4 -95°; C8-C9-N10-N11 -60°; C9-N10-N11-H35 30°; C12-N13-C14-C15 -171°; N13-C14-C15-C16 58°; C3 on C4 equatorial; N10 on C9 axial; C12 on C9 equatorial | 0.00
2: C1-O2-C3-C4 -74°; C8-C9-N10-N11 -68°; C9-N10-N11-H35 -92°; C12-N13-C14-C15 166°; N13-C14-C15-C16 180°; C3 on C4 equatorial; N10 on C9 axial; C12 on C9 equatorial | 0.89
3: C1-O2-C3-C4 -99°; C8-C9-N10-N11 -59°; C9-N10-N11-H35 -153°; C12-N13-C14-C15 -155°; N13-C14-C15-C16 62°; C3 on C4 equatorial; N10 on C9 axial; C12 on C9 equatorial | 0.90
4: C1-O2-C3-C4 61°; C8-C9-N10-N11 -66°; C9-N10-N11-H35 32°; C12-N13-C14-C15 -167°; N13-C14-C15-C16 -180°; hydrogen bond N10-H···N6 2.25 Å | 3.64
5: C1-O2-C3-C4 -84°; C8-C9-N10-N11 -63°; C9-N10-N11-H35 -150°; C12-N13-C14-C15 -71°; N13-C14-C15-C16 -180°; hydrogen bond N10-H···N6 2.20 Å | 3.99

CO[C@@H]1[C@@H]2O[C@@H](C#N)C[C@]12OC

1: C1-O2-C3-C4 -77°; C9-C10-O11-C12 69° | 0.00
2: C1-O2-C3-C4 -78°; C9-C10-O11-C12 -77° | 0.43
3: C1-O2-C3-C4 157°; C9-C10-O11-C12 70° | 1.48
4: C1-O2-C3-C4 158°; C9-C10-O11-C12 72° | 1.88
5: C1-O2-C3-C4 157°; C9-C10-O11-C12 -77° | 2.59

CO[C@@H]1[C@@H]2O[C@H](C#N)C[C@]12OC

1: C1-O2-C3-C4 -76°; C9-C10-O11-C12 -77° | 0.00
2: C1-O2-C3-C4 -76°; C9-C10-O11-C12 71° | 0.65
3: C1-O2-C3-C4 157°; C9-C10-O11-C12 74° | 1.78
4: C1-O2-C3-C4 156°; C9-C10-O11-C12 -77° | 2.03
5: C1-O2-C3-C4 158°; C9-C10-O11-C12 70° | 2.38